Geometry and vibrations (computed, gas phase, Å, at the energy minimum):

ClCC/N=C/Cc1ccccc1, C10H12ClN:

24
ClCC/N=C/Cc1ccccc1
C -0.784 2.864 2.125
C 2.681 -2.449 -1.066
H 1.327 -3.080 -2.559
H -0.601 3.719 2.760
C 1.475 -2.190 -1.943
C -1.255 0.649 0.482
H 3.551 -2.699 -1.665
H -1.751 -1.432 0.206
C -1.894 2.838 1.291
H -2.580 3.673 1.273
H 0.552 -0.149 1.326
H 0.067 -0.098 -1.891
N 0.293 -2.004 -1.127
C -0.298 -0.885 -1.220
C 0.094 1.784 2.137
H -2.990 1.719 -0.178
C -0.139 0.684 1.321
C -1.502 -0.557 -0.394
H 0.962 1.799 2.780
C -2.125 1.736 0.473
H 2.476 -3.240 -0.352
H 1.673 -1.337 -2.603
H -2.344 -0.350 -1.058
Cl 3.112 -0.996 -0.119

Harmonic vibrations (cm^-1): 17, 39, 52, 74, 150, 205, 229, 285, 322, 357, 411, 455, 494, 558, 589, 628, 695, 711, 757, 812, 843, 862, 918, 935, 954, 990, 1006, 1007, 1019, 1051, 1064, 1080, 1104, 1122, 1173, 1202, 1207, 1223, 1237, 1253, 1304, 1331, 1337, 1366, 1377, 1411, 1474, 1478, 1489, 1490, 1534, 1633, 1654, 1725, 2996, 3012, 3044, 3065, 3099, 3102, 3165, 3171, 3177, 3187, 3196, 3207
Zero-point energy: 521 kJ/mol
Entropy at 298.15 K (vibrations below 60 cm^-1 counted as 60): 451.2 J/(mol K)
Rotational constants (GHz): 1.495, 0.426, 0.344

ClCC/N=C/c1ccco1, C7H8ClNO:

18
ClCC/N=C/c1ccco1
H -2.337 -2.303 -1.020
H -2.409 -1.577 1.374
C 0.297 2.073 -0.723
C -1.457 -1.748 0.865
H -0.750 -2.177 1.585
C -1.715 -2.742 -0.247
H 0.857 -0.766 1.206
H 1.370 3.922 -1.423
C 0.769 1.071 0.069
N -1.005 -0.488 0.321
C 2.406 2.496 -0.152
O 2.063 1.320 0.426
H -2.180 -3.644 0.139
C 0.196 -0.155 0.585
H 3.408 2.835 0.033
C 1.368 3.003 -0.866
H -0.692 2.123 -1.141
Cl -0.189 -3.242 -1.029

Harmonic vibrations (cm^-1): 35, 49, 113, 121, 171, 285, 323, 375, 429, 521, 609, 666, 698, 758, 783, 838, 882, 893, 900, 948, 971, 1003, 1027, 1076, 1084, 1112, 1182, 1215, 1247, 1253, 1270, 1331, 1373, 1396, 1438, 1478, 1493, 1525, 1627, 1702, 2997, 3047, 3066, 3098, 3164, 3262, 3277, 3291
Zero-point energy: 367 kJ/mol
Entropy at 298.15 K (vibrations below 60 cm^-1 counted as 60): 408.9 J/(mol K)
Rotational constants (GHz): 2.797, 0.487, 0.461

ClC/N=C/Br, C2H3BrClN:

8
ClC/N=C/Br
H -1.744 0.243 -0.816
N -0.328 -0.014 0.670
C 0.840 0.432 0.782
Br 1.583 0.785 2.474
H 1.525 0.657 -0.034
Cl -1.022 -1.975 -0.949
H -0.074 0.107 -1.443
C -0.779 -0.234 -0.684

Harmonic vibrations (cm^-1): 67, 154, 257, 314, 443, 742, 812, 917, 1005, 1047, 1227, 1308, 1336, 1506, 1668, 3050, 3097, 3151
Zero-point energy: 132 kJ/mol
Entropy at 298.15 K (vibrations below 60 cm^-1 counted as 60): 338.4 J/(mol K)
Rotational constants (GHz): 13.856, 0.702, 0.683